# Computed isomers (gas phase, 298.15 K)

## C5H11NO3 (±1.7 kJ/mol)

isomer: ΔH relative to the lowest isomer listed (kJ/mol)
NCC(O)(O)C[C@H]1CO1: 183
COCC[C@](N)(O)C=O: 155
COC[C@](N)(O)C(C)=O: 139
CC(=O)[C@](N)(O)CCO: 88
COC[C@H](O)CC(N)=O: 86
CN(C)C[C@H](O)C(=O)O: 83
CC(=O)CC(O)(O)CN: 58
CC(=O)NC[C@H](O)CO: 49
N[C@H](CO)CCC(=O)O: 43
CC(=O)CCC(N)(O)O: 40
NC[C@H](O)CCC(=O)O: 36
CC[C@](N)(O)CC(=O)O: 0

## C6H9NO2 (±0.8 kJ/mol)

C/C=C\C=N/C(=O)OC: 16
C/C=C\C=N\C(=O)OC: 8
C/C=C/C=N\C(=O)OC: 7
C/C=C/C=N/C(=O)OC: 0

## C11H21N3O2S (±3 kJ/mol)

NS(=O)(=O)[C@H]1C[C@]23CCCCN[C@H]2CCN[C@H]13: 114
O=S(=O)(N[C@H]1CC[C@H]2NCC[C@H]21)[C@H]1CCCN1: 68
CC(C)(C(N)=O)[C@H]1C[C@H]2OCCN[C@@H](N)[C@H]2S1: 0

## C9H11BN2O3 (±1 kJ/mol)

OB(O)[C@]1(/N=N\c2ccccc2)CCO1: 48
OB(O)[C@]1(/N=N/c2ccccc2)CCO1: 0